# Geometry of C=C(C)[C@@H](O)/C=C/C(=O)CCl, C8H11ClO2 (computed, gas phase, Å, at the energy minimum)

22
C=C(C)[C@@H](O)/C=C/C(=O)CCl C8H11ClO2
C -0.066 -2.878 1.689
C 0.317 -1.682 1.236
C 1.713 -1.380 0.783
C -0.681 -0.545 1.171
O -0.272 0.549 1.979
C -0.848 -0.065 -0.233
C -0.542 1.162 -0.660
C -0.749 1.525 -2.080
O -1.274 0.790 -2.891
C -0.302 2.909 -2.510
Cl 1.411 3.177 -2.093
H 0.627 -3.706 1.745
H -1.085 -3.057 2.005
H 1.727 -1.130 -0.279
H 2.368 -2.232 0.948
H 2.112 -0.517 1.315
H -1.651 -0.925 1.512
H -0.141 0.215 2.869
H -1.231 -0.788 -0.944
H -0.140 1.903 0.016
H -0.412 3.006 -3.583
H -0.881 3.672 -1.994

Rotational constants (GHz): 1.622, 0.430, 0.398